Tautomeric equilibria, calculated (gas phase, 298.15 K, from a machine-learned potential, ±0.04 eV):

| tautomer A | tautomer B | ΔH (A to B) (eV) | ΔG (A to B) (eV) | B at equilibrium (%) |
| --- | --- | --- | --- | --- |
| CCOc1ccccc1Sc1cc(CN=O)nnn1 | CCOc1ccccc1Sc1cc(C=NO)nnn1 | -0.750 | -0.734 | >99 |
| CCOc1ccccc1SC1=CC(=C=NO)N=NN1 | CCOc1ccccc1Sc1cc(C=NO)nnn1 | -1.468 | -1.437 | >99 |
| CCOc1ccccc1SC1=CC(=CN=O)N=NN1 | CCOc1ccccc1Sc1cc(C=NO)nnn1 | -0.911 | -0.918 | >99 |
| CCOc1ccccc1SC1=CC(=C=NO)NN=N1 | CCOc1ccccc1Sc1cc(C=NO)nnn1 | -1.561 | -1.518 | >99 |